**Bond lengths and angles (computed, isolated molecules, atoms numbered as in the SMILES, hydrogens last)**

NCc1ncoc1/C=N/O

| bond | length (Å) |
| --- | --- |
| N1-C2 | 1.460 |
| C2-C3 | 1.495 |
| C3:N4 | 1.392 |
| N4:C5 | 1.289 |
| C5:O6 | 1.346 |
| O6:C7 | 1.376 |
| C7-C8 | 1.444 |
| C8=N9 | 1.279 |
| N9-O10 | 1.395 |
| C7:C3 | 1.361 |

| angle | value (degrees) |
| --- | --- |
| N1-C2-C3 | 114.1 |
| C2-C3-N4 | 120.8 |
| C2-C3-C7 | 130.8 |
| N4-C3-C7 | 108.3 |
| C3-N4-C5 | 104.6 |
| N4-C5-O6 | 115.0 |
| C5-O6-C7 | 104.1 |
| O6-C7-C8 | 115.5 |
| O6-C7-C3 | 108.0 |
| C8-C7-C3 | 136.6 |
| C7-C8-N9 | 120.5 |
| C8-N9-O10 | 110.0 |

NCc1ncon1

| bond | length (Å) |
| --- | --- |
| N1-C2 | 1.456 |
| C2-C3 | 1.494 |
| C3:N4 | 1.382 |
| N4:C5 | 1.290 |
| C5:O6 | 1.330 |
| O6:N7 | 1.405 |
| N7:C3 | 1.302 |

| angle | value (degrees) |
| --- | --- |
| N1-C2-C3 | 114.0 |
| C2-C3-N4 | 122.4 |
| C2-C3-N7 | 123.1 |
| N4-C3-N7 | 114.4 |
| C3-N4-C5 | 101.5 |
| N4-C5-O6 | 114.8 |
| C5-O6-N7 | 105.6 |
| O6-N7-C3 | 103.6 |

NCc1ncsc1SCc1ccnnc1

| bond | length (Å) |
| --- | --- |
| N1-C2 | 1.469 |
| C2-C3 | 1.492 |
| C3:N4 | 1.372 |
| N4:C5 | 1.306 |
| C5:S6 | 1.711 |
| S6:C7 | 1.723 |
| C7-S8 | 1.745 |
| S8-C9 | 1.832 |
| C9-C10 | 1.492 |
| C10:C11 | 1.379 |
| C11:C12 | 1.395 |
| C12:N13 | 1.329 |
| N13:N14 | 1.336 |
| N14:C15 | 1.327 |
| C7:C3 | 1.372 |
| C15:C10 | 1.399 |

| angle | value (degrees) |
| --- | --- |
| N1-C2-C3 | 108.9 |
| C2-C3-N4 | 118.5 |
| C2-C3-C7 | 126.2 |
| N4-C3-C7 | 115.2 |
| C3-N4-C5 | 110.5 |
| N4-C5-S6 | 115.5 |
| C5-S6-C7 | 89.3 |
| S6-C7-S8 | 121.9 |
| S6-C7-C3 | 109.5 |
| S8-C7-C3 | 128.5 |
| C7-S8-C9 | 99.5 |
| S8-C9-C10 | 111.6 |
| C9-C10-C11 | 121.9 |
| C9-C10-C15 | 121.9 |

NCc1nn(C(=O)O[C@@H]2CCc3nc[nH]c3C2)nc1/C=N\O

| bond | length (Å) |
| --- | --- |
| N1-C2 | 1.461 |
| C2-C3 | 1.491 |
| C3:N4 | 1.319 |
| N4:N5 | 1.339 |
| N5-C6 | 1.422 |
| C6=O7 | 1.194 |
| C6-O8 | 1.320 |
| O8-C9 | 1.451 |
| C9-C10 | 1.519 |
| C10-C11 | 1.532 |
| C11-C12 | 1.491 |
| C12:N13 | 1.378 |
| N13:C14 | 1.311 |
| C14:N15 | 1.363 |
| N15:C16 | 1.375 |
| C16-C17 | 1.488 |
| N5:N18 | 1.334 |
| N18:C19 | 1.327 |
| C19-C20 | 1.454 |
| C20=N21 | 1.288 |
| N21-O22 | 1.367 |
| C19:C3 | 1.425 |
| C17-C9 | 1.526 |
| C16:C12 | 1.364 |

| angle | value (degrees) |
| --- | --- |
| N1-C2-C3 | 109.8 |
| C2-C3-N4 | 121.9 |
| C2-C3-C19 | 129.5 |
| N4-C3-C19 | 108.6 |
| C3-N4-N5 | 104.1 |
| N4-N5-C6 | 124.5 |
| N4-N5-N18 | 115.1 |
| C6-N5-N18 | 120.4 |
| N5-C6-O7 | 121.8 |
| N5-C6-O8 | 109.7 |
| O7-C6-O8 | 128.5 |
| C6-O8-C9 | 115.0 |
| O8-C9-C10 | 106.1 |
| O8-C9-C17 | 109.7 |